Conformers (calculated, isolated molecules, atoms numbered as in the SMILES, hydrogens last, machine-learned potential, ±0.4 kJ/mol)

**NCc1cccc(OCC=O)c1**

conformer: shape, energy above the lowest (kJ/mol)
1: H13-N1-C2-C3 56°; N1-C2-C3-C4 -95°; C6-C7-O8-C9 179°; C7-O8-C9-C10 -70°; O8-C9-C10-O11 161°, 0.0
2: H13-N1-C2-C3 -58°; N1-C2-C3-C4 -88°; C6-C7-O8-C9 -1°; C7-O8-C9-C10 -71°; O8-C9-C10-O11 166°, 0.3
3: H13-N1-C2-C3 -58°; N1-C2-C3-C4 85°; C6-C7-O8-C9 -1°; C7-O8-C9-C10 -179°; O8-C9-C10-O11 178°, 0.5
4: H13-N1-C2-C3 -58°; N1-C2-C3-C4 -88°; C6-C7-O8-C9 -178°; C7-O8-C9-C10 179°; O8-C9-C10-O11 -177°, 0.9
5: H13-N1-C2-C3 -66°; N1-C2-C3-C4 -34°; C6-C7-O8-C9 -179°; C7-O8-C9-C10 179°; O8-C9-C10-O11 -177°, 1.1

**Nc1cccc(OCBr)c1**

1: H11-N1-C2-C3 156°; C5-C6-O7-C8 172°; C6-O7-C8-Br9 80°, 0.0
2: H11-N1-C2-C3 157°; C5-C6-O7-C8 -7°; C6-O7-C8-Br9 80°, 0.4
3: H11-N1-C2-C3 158°; C5-C6-O7-C8 1°; C6-O7-C8-Br9 179°, 14.2
4: H11-N1-C2-C3 155°; C5-C6-O7-C8 178°; C6-O7-C8-Br9 -179°, 16.0

**Nc1cccc(OCC(=O)O)c1**

1: H13-N1-C2-C3 157°; C5-C6-O7-C8 0°; C6-O7-C8-C9 179°; O7-C8-C9-O10 179°; C8-C9-O11-H20 0°, 0.0
2: H13-N1-C2-C3 -156°; C5-C6-O7-C8 -179°; C6-O7-C8-C9 179°; O7-C8-C9-O10 180°; C8-C9-O11-H20 0°, 0.9
3: H13-N1-C2-C3 28°; C5-C6-O7-C8 0°; C6-O7-C8-C9 -75°; O7-C8-C9-O10 -9°; C8-C9-O11-H20 177°, 1.1
4: H13-N1-C2-C3 -158°; C5-C6-O7-C8 14°; C6-O7-C8-C9 -83°; O7-C8-C9-O10 166°; C8-C9-O11-H20 4°, 1.8
5: H13-N1-C2-C3 -25°; C5-C6-O7-C8 -177°; C6-O7-C8-C9 -76°; O7-C8-C9-O10 -6°; C8-C9-O11-H20 178°, 2.5

**Nc1cccc(OCCO)c1**

1: H12-N1-C2-C3 -27°; C5-C6-O7-C8 2°; C6-O7-C8-C9 176°; O7-C8-C9-O10 -62°; C8-C9-O10-H21 53°, 0.0
2: H12-N1-C2-C3 -26°; C5-C6-O7-C8 -178°; C6-O7-C8-C9 176°; O7-C8-C9-O10 -63°; C8-C9-O10-H21 54°, 1.1
3: H12-N1-C2-C3 -28°; C5-C6-O7-C8 -1°; C6-O7-C8-C9 -82°; O7-C8-C9-O10 -60°; C8-C9-O10-H21 54°, 6.0
4: H12-N1-C2-C3 154°; C5-C6-O7-C8 178°; C6-O7-C8-C9 -81°; O7-C8-C9-O10 -60°; C8-C9-O10-H21 54°, 7.4

**Nc1cccc(OCCc2ccccc2)c1**

1: H17-N1-C2-C3 28°; C5-C6-O7-C8 1°; C6-O7-C8-C9 -180°; O7-C8-C9-C10 180°; C8-C9-C10-C11 -88°, 0.0
2: H17-N1-C2-C3 25°; C5-C6-O7-C8 -179°; C6-O7-C8-C9 179°; O7-C8-C9-C10 -178°; C8-C9-C10-C11 83°, 1.0
3: H17-N1-C2-C3 157°; C5-C6-O7-C8 -4°; C6-O7-C8-C9 -176°; O7-C8-C9-C10 67°; C8-C9-C10-C11 -81°, 1.5
4: H17-N1-C2-C3 153°; C5-C6-O7-C8 -178°; C6-O7-C8-C9 177°; O7-C8-C9-C10 -68°; C8-C9-C10-C11 -97°, 2.5

**Nc1cccc(OCCl)c1**

1: H11-N1-C2-C3 -156°; C5-C6-O7-C8 -170°; C6-O7-C8-Cl9 -80°, 0.0
2: H11-N1-C2-C3 -26°; C5-C6-O7-C8 8°; C6-O7-C8-Cl9 -79°, 0.2
3: H11-N1-C2-C3 28°; C5-C6-O7-C8 3°; C6-O7-C8-Cl9 178°, 12.1
4: H11-N1-C2-C3 -153°; C5-C6-O7-C8 -178°; C6-O7-C8-Cl9 179°, 14.0